Deprotonation enthalpies (computed, gas phase, 298.15 K, ±0.6 kcal/mol):

**CN(C)c1cc(CO)ccc1CN**

ion formed: atom | deprotonation enthalpy (kcal/mol)
CN(C)c1cc(C[O-])ccc1CN: O | 366.5
CN(C)c1cc(CO)ccc1C[NH-]: N | 385.5

**O=C1OC(F)CC1Br**

O=C1OC(F)C[C-]1Br: C | 350.8

**CC(=O)NC(N)C(=O)NCC(C)(C)C**

CC(=O)[N-]C(N)C(=O)NCC(C)(C)C: N | 345.0
CC(=O)NC(N)C(=O)[N-]CC(C)(C)C: N | 351.1
[CH2-]C(=O)NC(N)C(=O)NCC(C)(C)C: C | 363.1
CC(=O)N[C-](N)C(=O)NCC(C)(C)C: C | 368.3
CC(=O)NC([NH-])C(=O)NCC(C)(C)C: N | 371.5

**CC(=O)Oc1ncc(C(C)=O)cn1**

[CH2-]C(=O)c1cnc(OC(C)=O)nc1: C | 350.0

**CC(=O)NCOCCl**

CC(=O)[N-]COCCl: N | 349.2
[CH2-]C(=O)NCOCCl: C | 366.0